Computed geometry (isolated molecules, Å, at the energy minimum)

CC(=O)CC(=N)N, C4H8N2O

15
C4H8N2O
H 1.02 -1.28 -0.79
N 1.91 0.80 0.59
C -2.01 -0.08 -1.08
O 0.02 1.05 -1.59
N 0.66 -0.44 2.19
H -2.43 -0.05 -0.07
C 0.27 -0.82 -0.15
H -2.21 -1.07 -1.48
C 0.96 -0.11 0.99
H 1.20 0.10 2.86
H -0.36 -1.60 0.28
C -0.53 0.14 -1.01
H 2.21 1.46 1.28
H -2.48 0.68 -1.70
H 1.75 1.20 -0.33

Rotational constants (GHz): 4.626, 1.891, 1.494

CC(=O)NCC(=N)N, C4H9N3O

17
C4H9N3O
O -0.96 1.59 -0.07
H 1.21 1.48 2.40
H 0.39 0.41 -1.84
H -1.73 -0.17 -0.77
N 0.27 -2.68 -1.09
H -0.54 1.75 2.58
H 0.45 2.96 1.78
C 0.75 -0.33 -1.13
H 1.63 0.03 0.77
C 0.02 1.27 0.59
H -2.21 -1.82 -0.75
C 0.32 1.89 1.93
N 0.89 0.33 0.16
C -0.21 -1.50 -1.07
H -0.46 -3.38 -1.04
N -1.53 -1.13 -1.01
H 1.72 -0.71 -1.43

Rotational constants (GHz): 4.260, 1.246, 1.099

CN(C)CC(=N)N, C4H11N3

18
C4H11N3
C 0.42 -1.57 -0.55
C 0.77 -0.10 -0.43
C 0.45 1.89 0.85
N 0.36 -2.23 -1.64
H 0.50 2.55 -0.04
H -0.06 -1.57 1.41
H -2.07 1.15 0.77
H -1.82 -0.30 -0.22
H -0.17 -3.10 0.63
C -1.43 0.69 0.02
H -0.18 2.37 1.59
H -1.48 1.31 -0.90
H 1.45 1.80 1.26
H 0.57 -1.62 -2.43
H 1.81 -0.03 -0.08
H 0.72 0.36 -1.43
N -0.08 0.58 0.53
N 0.24 -2.18 0.66

Rotational constants (GHz): 4.873, 1.593, 1.585

COC(=O)CC(=N)N, C4H8N2O2

16
C4H8N2O2
H 1.07 -2.29 -1.68
H 0.32 -3.22 -0.37
N 1.01 1.85 1.30
H 1.60 2.65 1.17
C 0.12 -2.59 -1.23
O -0.61 -1.42 -0.83
H -1.72 0.58 -0.14
H -1.30 2.68 -0.68
C -0.08 1.82 0.48
N -0.44 2.86 -0.17
C -0.00 -0.67 0.10
C -0.85 0.51 0.50
H -0.51 -3.10 -1.95
H -1.18 0.32 1.52
O 1.08 -0.94 0.56
H 1.49 0.97 1.42

Rotational constants (GHz): 4.673, 1.181, 1.021

COc1ccc(CC(=N)N)cc1, C9H12N2O

24
C9H12N2O
C -2.39 -3.43 -0.28
H -1.81 -3.80 -1.13
H -2.89 -4.26 0.20
N -0.00 3.17 0.25
H 3.10 3.19 0.85
H -0.65 2.42 0.13
H -0.27 3.85 0.94
N 2.15 3.54 0.97
C -0.82 -1.22 -0.95
C 0.84 -0.16 1.00
H -1.46 -1.61 -1.73
C -0.80 -1.79 0.31
C 0.83 0.42 -0.27
H 1.48 0.25 1.78
C 1.33 2.83 0.30
O -1.54 -2.86 0.70
C -0.01 -0.12 -1.23
C 1.69 1.63 -0.56
H 0.05 -1.71 2.27
H 2.74 1.39 -0.39
H -3.13 -2.71 -0.64
H 1.58 1.91 -1.60
C 0.04 -1.25 1.29
H -0.04 0.32 -2.22

Rotational constants (GHz): 2.752, 0.430, 0.414

Cc1ccc(CC(=N)N)cc1, C9H12N2

23
C9H12N2
H -1.61 1.23 -3.17
H 1.87 1.33 -0.41
H 1.01 -1.74 -2.07
H -1.32 -1.45 2.13
C -0.34 -1.13 0.25
C -0.33 -0.28 -2.84
C 0.88 1.03 1.47
H -0.41 -1.93 -3.76
C 1.16 0.72 0.14
H -0.46 -0.31 4.23
H 1.37 1.87 1.94
C -0.34 0.60 3.63
C -0.62 -0.83 1.57
H -1.28 1.15 3.70
C 0.56 -0.36 -0.49
N -0.87 -1.02 -3.73
H 0.44 1.21 4.08
H -0.83 -1.98 -0.22
C -0.01 0.26 2.21
H -0.66 1.42 -1.78
C 0.82 -0.67 -1.94
N -0.75 1.02 -2.70
H 1.71 -0.14 -2.27

Rotational constants (GHz): 2.865, 0.575, 0.546